Vibrations of O=C(O[C@@H]1CCCCN1)[C@H]1[C@@H]2CC[C@@H]2[C@H]2SCCC[C@H]21, C16H25NO2S, calculated (gas phase, harmonic)

Harmonic vibrations (cm^-1): 29, 39, 46, 78, 82, 117, 134, 158, 164, 193, 206, 231, 247, 268, 307, 331, 350, 357, 368, 392, 436, 452, 472, 527, 565, 592, 638, 639, 677, 702, 740, 755, 773, 821, 828, 840, 852, 857, 870, 873, 878, 903, 913, 929, 945, 955, 964, 975, 978, 1006, 1015, 1030, 1040, 1068, 1073, 1078, 1098, 1108, 1114, 1130, 1147, 1159, 1172, 1177, 1178, 1192, 1208, 1214, 1220, 1235, 1242, 1255, 1263, 1267, 1280, 1290, 1292, 1302, 1307, 1309, 1317, 1343, 1344, 1355, 1364, 1366, 1374, 1382, 1389, 1393, 1405, 1422, 1436, 1469, 1480, 1482, 1483, 1491, 1495, 1500, 1501, 1512, 1516, 1781, 2943, 2969, 2994, 3018, 3024, 3026, 3032, 3034, 3042, 3047, 3048, 3053, 3060, 3081, 3085, 3091, 3091, 3094, 3100, 3102, 3109, 3112, 3123, 3134, 3524
Zero-point energy: 10.815 eV
Entropy at 298.15 K (vibrations below 60 cm^-1 counted as 60): 569.4 J/(mol K)
Rotational constants (GHz): 0.590, 0.197, 0.172